Reaction thermochemistry, computed (gas phase, 298.15 K, ±3 kJ/mol):

reaction	type	reaction enthalpy (kJ/mol)	ΔG (kJ/mol)	log10 K
CCC1CCNS1 + C -> CC + CC1CCNS1	exchange of groups with methane	13	9	-1.6
CCC1CCNS1 + ClCl -> CCC1CC(Cl)NS1 + Cl	chlorination of a saturated carbon	-127	-127	22.2
CCC1CCNS1 + ClCl -> CCC1SNCC1Cl + Cl	chlorination of a saturated carbon	-125	-122	21.3
c1cc(C2CS2)ccn1 + ClCl -> Clc1cnccc1C1CS1 + Cl	chlorination of the aromatic ring	-121	-118	20.8
c1cc(C2CS2)ccn1 + ClCl -> ClC1SC1c1ccncc1 + Cl	chlorination of a saturated carbon	-120	-118	20.6
c1cc(C2CS2)ccn1 + OO -> O=S1CC1c1ccncc1 + O	oxidation of the sulfur atom with hydrogen peroxide	-214	-208	36.5
c1cc(C2CS2)ccn1 + O[N+](=O)[O-] -> O=[N+]([O-])c1cnccc1C1CS1 + O	nitration of the aromatic ring with nitric acid	-113	-106	18.6
C=CC(C=O)CC(=O)O + OO -> C=CC(CC(=O)O)C(=O)O + O	oxidation of the C(=O)-H group with hydrogen peroxide	-368	-361	63.3
C=CC(C=O)CC(=O)O + NO -> C=CC(C=NO)CC(=O)O + O	oxime formation	-51	-45	7.8
C=CC(C=O)CC(=O)O + Cl -> O=CC(CCCl)CC(=O)O	addition of hydrogen chloride to the C=C bond	-56	-9	1.6
C=CC(C=O)CC(=O)O + C -> C=CC(C)CC(=O)O + C=O	exchange of groups with methane	44	40	-6.9